Relaxed molecules, calculated positions (Å). Atoms in the order of the SMILES, hydrogens last

Positions:
C1 -0.244 -1.645 1.400
C2 0.617 -1.482 0.170
O3 0.008 -2.213 -0.881
C4 0.803 -0.028 -0.245
O5 1.619 -0.087 -1.418
C6 -0.480 0.698 -0.521
C7 -0.430 2.200 -0.636
C8 -1.089 1.552 0.550
H9 -0.298 -2.697 1.672
H10 0.173 -1.089 2.240
H11 -1.252 -1.285 1.207
H12 1.617 -1.885 0.365
H13 0.523 -2.019 -1.671
H14 1.345 0.497 0.552
H15 1.527 0.751 -1.877
H16 -1.160 0.176 -1.180
H17 0.521 2.684 -0.468
H18 -1.061 2.676 -1.371
H19 -2.165 1.586 0.615
H20 -0.573 1.608 1.497

Bonds of each atom but hydrogen, with their lengths:
C1: C2 1.510, H9 1.088, H10 1.090, H11 1.088
C2: C1 1.510, O3 1.418, C4 1.523, H12 1.096
O3: C2 1.418, H13 0.963
C4: C2 1.523, O5 1.430, C6 1.500, H14 1.098
O5: C4 1.430, H15 0.960
C6: C4 1.500, C7 1.507, C8 1.499, H16 1.081
C7: C6 1.507, C8 1.504, H17 1.080, H18 1.079
C8: C6 1.499, C7 1.504, H19 1.078, H20 1.080

SMILES: C[C@@H](O)[C@@H](O)C1CC1

---

Positions:
C1 1.884 2.696 1.717
C2 0.946 1.579 1.644
C3 0.173 0.651 1.607
C4 -0.774 -0.463 1.538
C5 -1.726 -0.356 0.343
C6 -1.001 -0.326 -0.990
C7 -0.324 -1.632 -1.350
C8 0.626 -1.589 -2.518
O9 -0.540 -2.657 -0.741
H10 1.424 3.556 2.199
H11 2.767 2.418 2.290
H12 2.208 2.998 0.722
H13 -1.356 -0.493 2.460
H14 -0.227 -1.404 1.480
H15 -2.324 0.550 0.444
H16 -2.404 -1.208 0.366
H17 -1.698 -0.103 -1.804
H18 -0.254 0.472 -1.010
H19 0.936 -2.594 -2.783
H20 1.501 -0.996 -2.244
H21 0.162 -1.098 -3.372

Bonds of each atom but hydrogen, with their lengths:
C1: C2 1.460, H10 1.088, H11 1.089, H12 1.089
C2: C1 1.460, C3 1.208
C3: C2 1.208, C4 1.464
C4: C3 1.464, C5 1.532, H13 1.091, H14 1.090
C5: C4 1.532, C6 1.518, H15 1.090, H16 1.089
C6: C5 1.518, C7 1.514, H17 1.095, H18 1.093
C7: C6 1.514, C8 1.506, O9 1.212
C8: C7 1.506, H19 1.085, H20 1.092, H21 1.089
O9: C7 1.212

Double bond: C7=O9
Triple bond: C2#C3

SMILES: CC#CCCCC(C)=O

---

Positions:
Si1 1.980 0.944 -1.519
C2 0.302 0.344 -0.978
C3 -0.876 1.357 -0.900
C4 -1.354 0.648 0.385
C5 0.059 0.047 0.534
C6 0.205 -1.371 0.982
C7 -0.783 -2.018 1.843
O8 -0.740 -2.301 0.441
H9 2.341 2.125 -0.703
H10 1.981 1.335 -2.943
H11 3.009 -0.097 -1.312
H12 -0.013 -0.532 -1.550
H13 -0.524 2.366 -0.689
H14 -1.559 1.389 -1.745
H15 -1.731 1.263 1.199
H16 -2.070 -0.140 0.150
H17 0.688 0.686 1.161
H18 1.219 -1.758 1.002
H19 -1.649 -1.449 2.161
H20 -0.488 -2.837 2.484

Bonds of each atom but hydrogen, with their lengths:
Si1: C2 1.862, H9 1.480, H10 1.477, H11 1.478
C2: Si1 1.862, C3 1.556, C5 1.560, H12 1.093
C3: C2 1.556, C4 1.543, H13 1.089, H14 1.087
C4: C3 1.543, C5 1.543, H15 1.088, H16 1.090
C5: C2 1.560, C4 1.543, C6 1.494, H17 1.094
C6: C5 1.494, C7 1.462, O8 1.432, H18 1.086
C7: C6 1.462, O8 1.431, H19 1.084, H20 1.081
O8: C6 1.432, C7 1.431

SMILES: [SiH3][C@@H]1CC[C@H]1[C@H]1CO1

---

Positions:
C1 0.882 2.120 3.132
O2 0.492 0.778 2.803
C3 0.354 0.546 1.494
O4 0.540 1.389 0.648
C5 -0.066 -0.871 1.200
C6 0.737 -1.453 0.053
C7 -0.263 -1.356 -0.833
C8 -0.341 -1.403 -2.313
C9 -0.475 0.030 -2.842
O10 0.606 0.852 -2.465
C11 -1.270 -0.878 0.194
H12 1.831 2.361 2.663
H13 0.127 2.822 2.794
H14 0.969 2.137 4.212
H15 -0.177 -1.442 2.117
H16 1.781 -1.720 -0.024
H17 0.565 -1.854 -2.719
H18 -1.202 -1.986 -2.647
H19 -0.486 0.016 -3.930
H20 -1.427 0.454 -2.505
H21 0.593 0.964 -1.506
H22 -1.725 0.096 0.020
H23 -2.040 -1.604 0.454

Bonds of each atom but hydrogen, with their lengths:
C1: O2 1.436, H12 1.086, H13 1.085, H14 1.084
O2: C1 1.436, C3 1.337
C3: O2 1.337, O4 1.209, C5 1.507
O4: C3 1.209
C5: C3 1.507, C6 1.516, C11 1.569, H15 1.086
C6: C5 1.516, C7 1.340, H16 1.080
C7: C6 1.340, C8 1.483, C11 1.516
C8: C7 1.483, C9 1.533, H17 1.090, H18 1.092
C9: C8 1.533, O10 1.409, H19 1.088, H20 1.095
O10: C9 1.409, H21 0.966
C11: C5 1.569, C7 1.516, H22 1.089, H23 1.090

Double bonds: C3=O4, C6=C7

SMILES: COC(=O)[C@@H]1C=C(CCO)C1

---

Positions:
C1 0.370 -4.019 -0.030
Si2 -0.407 -2.319 -0.074
C3 -2.251 -2.489 0.185
C4 -0.088 -1.551 -1.750
C5 0.383 -1.347 1.301
C6 0.170 -0.061 1.619
O7 0.778 0.577 2.663
C8 -0.740 0.888 0.905
C9 -0.002 2.015 0.219
C10 -0.469 3.324 0.314
C11 0.185 4.363 -0.342
C12 1.319 4.102 -1.102
C13 1.796 2.798 -1.197
C14 1.139 1.763 -0.542
H15 0.197 -4.506 0.932
H16 1.448 -3.959 -0.185
H17 -0.044 -4.661 -0.809
H18 -2.759 -1.524 0.174
H19 -2.463 -2.962 1.145
H20 -2.694 -3.106 -0.599
H21 -0.470 -0.533 -1.823
H22 -0.566 -2.142 -2.533
H23 0.982 -1.517 -1.964
H24 1.087 -1.884 1.938
H25 1.375 -0.042 3.091
H26 -1.330 0.335 0.175
H27 -1.436 1.310 1.633
H28 -1.347 3.533 0.911
H29 -0.188 5.374 -0.254
H30 1.832 4.906 -1.608
H31 2.681 2.587 -1.781
H32 1.518 0.752 -0.611

Bonds of each atom but hydrogen, with their lengths:
C1: Si2 1.870, H15 1.092, H16 1.091, H17 1.091
Si2: C1 1.870, C3 1.870, C4 1.871, C5 1.860
C3: Si2 1.870, H18 1.091, H19 1.091, H20 1.092
C4: Si2 1.871, H21 1.090, H22 1.091, H23 1.092
C5: Si2 1.860, C6 1.342, H24 1.091
C6: C5 1.342, O7 1.366, C8 1.496
O7: C6 1.366, H25 0.961
C8: C6 1.496, C9 1.512, H26 1.089, H27 1.092
C9: C8 1.512, C10 1.393, C14 1.394
C10: C9 1.393, C11 1.392, H28 1.082
C11: C10 1.392, C12 1.390, H29 1.081
C12: C11 1.390, C13 1.392, H30 1.080
C13: C12 1.392, C14 1.390, H31 1.081
C14: C9 1.394, C13 1.390, H32 1.082

Double bond: C5=C6
Aromatic bonds: C9:C10, C9:C14, C10:C11, C11:C12, C12:C13, C13:C14

SMILES: C[Si](C)(C)/C=C(/O)Cc1ccccc1

---

Positions:
O1 -0.989 -0.211 -0.207
C2 0.181 -0.157 0.084
C3 0.758 0.178 1.400
C4 0.049 0.316 2.526
C5 -1.426 0.172 2.681
Cl6 -1.771 -0.800 4.145
O7 1.170 -0.398 -0.803
C8 0.736 -0.776 -2.108
C9 0.326 0.433 -2.914
F10 1.389 1.254 -3.088
F11 -0.063 -0.001 -4.140
H12 1.830 0.306 1.420
H13 0.586 0.561 3.435
H14 -1.891 -0.315 1.836
H15 -1.888 1.143 2.843
H16 -0.103 -1.466 -2.050
H17 1.590 -1.245 -2.587
H18 -0.484 1.004 -2.469

Bonds of each atom but hydrogen, with their lengths:
O1: C2 1.207
C2: O1 1.207, C3 1.475, O7 1.350
C3: C2 1.475, C4 1.338, H12 1.080
C4: C3 1.338, C5 1.490, H13 1.084
C5: C4 1.490, Cl6 1.791, H14 1.080, H15 1.087
Cl6: C5 1.791
O7: C2 1.350, C8 1.426
C8: O7 1.426, C9 1.510, H16 1.088, H17 1.086
C9: C8 1.510, F10 1.354, F11 1.357, H18 1.086
F10: C9 1.354
F11: C9 1.357

Double bonds: O1=C2, C3=C4

SMILES: O=C(/C=C\CCl)OCC(F)F

---

Positions:
C1 1.017 1.311 -2.717
O2 -0.336 1.238 -2.307
C3 -0.569 0.206 -1.401
C4 -0.099 0.529 0.004
O5 0.463 1.542 0.320
C6 -0.411 -0.573 1.026
O7 -0.943 -1.608 0.705
O8 -0.033 -0.249 2.252
C9 -0.309 -1.250 3.242
H10 1.080 2.115 -3.443
H11 1.324 0.375 -3.191
H12 1.679 1.531 -1.879
H13 -0.102 -0.738 -1.712
H14 -1.643 0.023 -1.361
H15 0.067 -0.846 4.174
H16 -1.379 -1.431 3.301
H17 0.197 -2.177 2.986

Bonds of each atom but hydrogen, with their lengths:
C1: O2 1.416, H10 1.085, H11 1.093, H12 1.090
O2: C1 1.416, C3 1.393
C3: O2 1.393, C4 1.516, H13 1.098, H14 1.090
C4: C3 1.516, O5 1.201, C6 1.535
O5: C4 1.201
C6: C4 1.535, O7 1.207, O8 1.323
O7: C6 1.207
O8: C6 1.323, C9 1.435
C9: O8 1.435, H15 1.083, H16 1.087, H17 1.087

Double bonds: C4=O5, C6=O7

SMILES: COCC(=O)C(=O)OC

---

Positions:
C1 -0.560 -2.809 3.413
C2 -0.427 -1.675 3.027
C3 -0.277 -0.332 2.556
O4 0.089 0.544 3.483
C5 -0.502 -0.001 1.254
C6 -0.358 1.369 0.819
O7 -0.024 2.273 1.593
C8 -0.646 1.691 -0.635
C9 0.123 0.826 -1.583
C10 -0.351 -0.170 -2.392
C11 0.675 -0.823 -3.129
C12 1.911 -0.310 -2.861
S13 1.833 0.963 -1.720
H14 -0.674 -3.808 3.756
H15 0.145 1.415 3.014
H16 -0.780 -0.771 0.552
H17 -0.433 2.749 -0.780
H18 -1.711 1.531 -0.813
H19 -1.399 -0.422 -2.455
H20 0.505 -1.629 -3.825
H21 2.860 -0.607 -3.276

Bonds of each atom but hydrogen, with their lengths:
C1: C2 1.205, H14 1.062
C2: C1 1.205, C3 1.431
C3: C2 1.431, O4 1.327, C5 1.362
O4: C3 1.327, H15 0.991
C5: C3 1.362, C6 1.445, H16 1.078
C6: C5 1.445, O7 1.236, C8 1.517
O7: C6 1.236
C8: C6 1.517, C9 1.496, H17 1.089, H18 1.092
C9: C8 1.496, C10 1.368, S13 1.721
C10: C9 1.368, C11 1.422, H19 1.080
C11: C10 1.422, C12 1.365, H20 1.078
C12: C11 1.365, S13 1.711, H21 1.078
S13: C9 1.721, C12 1.711

Double bonds: C3=C5, C6=O7
Triple bond: C1#C2
Aromatic bonds: C9:C10, C9:S13, C10:C11, C11:C12, C12:S13

SMILES: C#C/C(O)=C/C(=O)Cc1cccs1